Deprotonation enthalpies of N#CC1CCC(C=O)C1 (calculated, isolated molecules, 298.15 K, ±2 kJ/mol)

| ion formed | atom | deprotonation enthalpy (kJ/mol) |
| --- | --- | --- |
| N#CC1CC[C-](C=O)C1 | C | 1485.5 |
| N#C[C-]1CCC(C=O)C1 | C | 1538.4 |